Acidities of COC(=O)c1cnc(NC(C)=O)cn1, calculated (gas phase, 298.15 K, ±0.6 kcal/mol)

ion formed: atom; deprotonation enthalpy (kcal/mol)
COC(=O)c1cnc([N-]C(C)=O)cn1: N; 338.5
[CH2-]C(=O)Nc1cnc(C(=O)OC)cn1: C; 354.0